Computed bonds broken and formed (isolated molecules, 298.15 K, bond dissociation enthalpies in kcal/mol, ±0.5 kcal/mol)

COC(=N)CC1CC1 + [H][H] → CO + N=CCC1CC1
Broken: O-C in COC(=N)CC1CC1 103.1, H-H in [H][H] 104.1
Formed: O-H in CO 104.7, C-H in N=CCC1CC1 99.6
ΔH = 207.2 - 204.3 = 2.9 kcal/mol